Molecules relaxed and distorted: calculated positions (Å); atoms in the order of the SMILES, hydrogens last

**C=C[C@@H](OC(=O)CCC)C1CCC1**

Relaxed:
31
positions
C 0.255 -0.050 3.851
C 0.459 0.628 2.723
C 0.302 0.021 1.368
O -0.593 0.881 0.617
C -1.511 0.277 -0.156
O -1.628 -0.918 -0.266
C -2.396 1.290 -0.838
C -2.993 0.757 -2.131
C -1.937 0.545 -3.207
C 1.613 -0.067 0.623
C 2.680 -1.044 1.164
C 3.045 -1.375 -0.301
C 1.661 -0.833 -0.719
H 0.413 0.403 4.819
H -0.076 -1.080 3.830
H 0.786 1.661 2.752
H -0.151 -0.967 1.442
H -3.180 1.542 -0.121
H -1.819 2.201 -1.006
H -3.502 -0.183 -1.922
H -3.746 1.462 -2.484
H -1.191 -0.178 -2.879
H -2.382 0.170 -4.127
H -1.427 1.480 -3.439
H 2.033 0.935 0.509
H 3.455 -0.645 1.815
H 2.207 -1.894 1.655
H 3.278 -2.409 -0.543
H 3.847 -0.734 -0.661
H 1.589 -0.254 -1.638
H 0.908 -1.621 -0.733

0.516 eV higher:
31
positions
C 0.241 -0.023 3.817
C 0.475 0.635 2.765
C 0.284 0.027 1.381
O -0.597 0.868 0.628
C -1.515 0.286 -0.137
O -1.678 -0.911 -0.270
C -2.420 1.294 -0.858
C -2.982 0.759 -2.135
C -1.931 0.552 -3.213
C 1.634 -0.073 0.633
C 2.702 -1.049 1.166
C 3.059 -1.373 -0.316
C 1.662 -0.843 -0.716
H 0.367 0.371 4.809
H -0.087 -1.128 3.861
H 0.807 1.624 2.760
H -0.135 -0.989 1.422
H -3.201 1.533 -0.092
H -1.845 2.193 -0.979
H -3.480 -0.191 -1.915
H -3.737 1.475 -2.479
H -1.210 -0.173 -2.903
H -2.350 0.183 -4.142
H -1.438 1.463 -3.452
H 2.005 0.904 0.514
H 3.457 -0.615 1.807
H 2.222 -1.884 1.673
H 3.303 -2.434 -0.572
H 3.865 -0.757 -0.648
H 1.595 -0.280 -1.639
H 0.917 -1.616 -0.734

**CC(C)CC(=N)OCCCO**

Relaxed:
28
positions
C 1.443 0.628 1.475
C 1.381 1.588 0.294
C 1.998 2.931 0.660
C -0.059 1.796 -0.186
C -0.687 0.536 -0.713
N -0.458 -0.001 -1.847
O -1.534 -0.004 0.172
C -2.292 -1.166 -0.223
C -1.657 -2.455 0.253
C -0.333 -2.790 -0.420
O -0.447 -2.860 -1.823
H 1.006 -0.340 1.235
H 0.895 1.039 2.324
H 2.475 0.468 1.785
H 1.950 1.158 -0.535
H 1.979 3.623 -0.182
H 1.451 3.389 1.486
H 3.035 2.809 0.975
H -0.069 2.540 -0.985
H -0.666 2.177 0.636
H 0.196 0.568 -2.373
H -3.260 -1.026 0.250
H -2.413 -1.160 -1.303
H -2.367 -3.258 0.042
H -1.518 -2.412 1.336
H 0.005 -3.768 -0.077
H 0.431 -2.061 -0.132
H -0.487 -1.939 -2.126

6.493 eV higher:
28
positions
C 1.410 0.567 1.408
C 1.563 1.560 0.298
C 2.011 2.890 0.640
C 0.040 1.927 -0.212
C -0.657 0.461 -0.766
N -0.335 -0.003 -1.903
O -1.706 -0.048 0.214
C -2.275 -1.138 -0.246
C -1.742 -2.386 0.262
C -0.267 -2.780 -0.515
O -0.459 -3.056 -1.784
H 0.959 -0.420 1.356
H 0.895 0.965 2.274
H 2.392 0.365 1.794
H 2.028 1.093 -0.479
H 2.041 3.634 -0.177
H 1.459 3.390 1.480
H 3.087 2.726 0.942
H -0.072 2.537 -0.928
H -0.764 2.200 0.630
H 0.240 0.532 -2.281
H -3.338 -0.890 0.370
H -2.424 -1.093 -1.265
H -2.475 -3.230 -0.004
H -1.567 -2.390 1.298
H -0.143 -3.925 -0.083
H 0.328 -2.195 -0.033
H -0.484 -1.974 -2.064

**C[Si](C)(C)C(=O)/C=C/[C@@H](O)c1cccs1**

Relaxed:
31
positions
C 0.884 0.776 2.218
Si 2.293 0.258 1.104
C 2.553 -1.592 1.173
C 3.854 1.149 1.575
C 1.922 0.817 -0.708
O 2.683 1.638 -1.213
C 0.778 0.326 -1.508
C -0.124 -0.538 -1.035
C -1.323 -1.007 -1.799
O -1.330 -2.426 -1.699
C -2.579 -0.401 -1.246
C -3.384 0.535 -1.836
C -4.469 0.930 -1.006
C -4.462 0.284 0.196
S -3.147 -0.804 0.329
H 1.122 0.538 3.257
H -0.054 0.281 1.968
H 0.720 1.852 2.153
H 1.651 -2.156 0.942
H 2.881 -1.879 2.173
H 3.328 -1.901 0.470
H 4.154 0.892 2.591
H 4.668 0.887 0.899
H 3.715 2.228 1.518
H 0.705 0.724 -2.516
H -0.042 -0.935 -0.029
H -1.232 -0.688 -2.842
H -2.180 -2.741 -2.016
H -3.199 0.926 -2.825
H -5.219 1.652 -1.291
H -5.168 0.377 1.004

0.242 eV higher:
31
positions
C 0.884 0.776 2.218
Si 2.293 0.258 1.104
C 2.553 -1.592 1.173
C 3.773 1.175 1.643
C 1.922 0.817 -0.708
O 2.683 1.638 -1.213
C 0.778 0.326 -1.508
C -0.124 -0.538 -1.035
C -1.323 -1.007 -1.799
O -1.330 -2.426 -1.699
C -2.579 -0.401 -1.246
C -3.384 0.535 -1.836
C -4.469 0.930 -1.006
C -4.462 0.284 0.196
S -3.147 -0.804 0.329
H 1.122 0.538 3.257
H -0.054 0.281 1.968
H 0.720 1.852 2.153
H 1.651 -2.156 0.942
H 2.881 -1.879 2.173
H 3.328 -1.901 0.470
H 4.154 0.892 2.591
H 4.668 0.887 0.899
H 3.715 2.228 1.518
H 0.705 0.724 -2.516
H -0.042 -0.935 -0.029
H -1.232 -0.688 -2.842
H -2.180 -2.741 -2.016
H -3.199 0.926 -2.825
H -5.219 1.652 -1.291
H -5.168 0.377 1.004

**Nc1ccc(/C(C[C@@H]2CO2)=N\O)cc1**

1.621 eV higher:
26
positions
N -1.554 -2.405 2.842
C -0.874 -1.565 2.082
C -1.304 -0.155 2.012
C -0.531 0.722 1.182
C 0.410 0.334 0.377
C 1.099 1.270 -0.556
C 1.300 0.860 -1.931
C 0.021 0.858 -2.705
C -0.903 -0.375 -2.751
O -0.062 0.149 -3.929
N 1.601 2.465 -0.230
O 1.403 2.811 1.053
C 0.783 -1.038 0.483
C 0.146 -1.951 1.296
H -1.121 -3.274 3.053
H -2.022 -1.994 3.681
H -2.041 0.225 2.738
H -0.887 1.788 1.284
H 1.964 1.579 -2.452
H 1.724 -0.168 -2.057
H -0.498 1.860 -2.805
H -0.553 -1.152 -2.260
H -1.900 -0.154 -2.857
H 1.839 3.638 1.108
H 1.517 -1.390 -0.235
H 0.436 -3.012 1.198

Relaxed:
26
positions
N -1.608 -2.416 2.850
C -0.902 -1.503 2.071
C -1.259 -0.152 2.061
C -0.589 0.751 1.251
C 0.444 0.332 0.409
C 1.133 1.265 -0.508
C 1.312 0.869 -1.950
C -0.005 0.888 -2.676
C -0.859 -0.294 -2.746
O -0.076 0.115 -3.874
N 1.576 2.435 -0.219
O 1.380 2.774 1.130
C 0.785 -1.022 0.413
C 0.132 -1.927 1.236
H -1.101 -3.255 3.075
H -2.052 -2.021 3.661
H -2.066 0.191 2.694
H -0.872 1.792 1.268
H 2.005 1.564 -2.420
H 1.730 -0.136 -2.026
H -0.478 1.862 -2.752
H -0.528 -1.207 -2.267
H -1.928 -0.180 -2.866
H 1.818 3.626 1.179
H 1.584 -1.378 -0.223
H 0.421 -2.970 1.227

**CN(C)[C@@H]1C[C@H]1[Si](C)(C)C**

Relaxed:
29
positions
C -0.476 2.148 -2.770
N -0.354 0.812 -2.212
C -1.596 0.077 -2.366
C 0.024 0.876 -0.831
C 1.473 0.999 -0.509
C 0.745 -0.311 -0.246
Si 0.383 -0.914 1.472
C 1.838 -1.901 2.104
C 0.084 0.547 2.600
C -1.142 -1.994 1.430
H -1.266 2.736 -2.275
H 0.468 2.676 -2.658
H -0.716 2.081 -3.830
H -1.848 0.000 -3.422
H -1.478 -0.926 -1.959
H -2.437 0.565 -1.845
H -0.674 1.405 -0.178
H 2.150 1.018 -1.349
H 1.761 1.608 0.336
H 0.959 -1.068 -0.993
H 1.657 -2.270 3.115
H 2.036 -2.763 1.465
H 2.742 -1.290 2.128
H -0.769 1.144 2.273
H -0.126 0.202 3.614
H 0.954 1.204 2.649
H -0.994 -2.854 0.775
H -2.004 -1.438 1.057
H -1.390 -2.370 2.423

8.219 eV higher:
29
positions
C -0.396 1.997 -2.815
N -0.267 0.887 -2.166
C -1.605 0.098 -2.375
C -0.059 0.835 -0.674
C 1.507 1.032 -0.668
C 0.721 -0.366 -0.438
Si 0.397 -0.880 1.543
C 1.883 -1.854 2.144
C 0.030 0.466 2.697
C -1.110 -2.014 1.470
H -1.425 2.574 -2.323
H 0.401 2.685 -2.705
H -0.717 2.089 -3.771
H -1.839 0.067 -3.468
H -1.494 -1.036 -2.202
H -2.433 0.470 -1.802
H -0.697 1.410 -0.243
H 1.932 0.965 -1.387
H 1.696 1.683 0.393
H 1.144 -1.154 -1.197
H 1.714 -2.186 3.202
H 1.997 -2.701 1.538
H 2.833 -1.185 2.055
H -0.660 1.139 2.244
H -0.156 0.179 3.570
H 0.993 1.272 2.583
H -0.960 -2.871 0.630
H -1.981 -1.364 0.982
H -1.384 -2.518 2.210